# Enthalpies of isomers (computed, gas phase, 298.15 K)

## C3H6BNO4 (±0.8 kJ/mol)

isomer,relative enthalpy (kJ/mol)
O=C(O)C/N=C/B(O)O,0.0
O=C(O)C/N=C\B(O)O,20.1

## C4H10ClNOSi (±1.5 kJ/mol)

isomer,relative enthalpy (kJ/mol)
NC(=O)[C@@H](Cl)CC[SiH3],0.0
CC(=O)N[C@@H](Cl)C[SiH3],9.8
CC(=O)NC[C@@H]([SiH3])Cl,17.7
O=C(CCCl)NC[SiH3],33.8
O=CN(C[SiH3])CCCl,74.3
CN(C[SiH3])C(=O)CCl,77.6
CO/C(C[SiH3])=N/CCl,114.6
CO/C(CCl)=N/C[SiH3],143.8

## C8H12O3 (±2 kJ/mol)

isomer,relative enthalpy (kJ/mol)
C=C(C)C(=O)CCC(=O)OC,0.0
C=CCC(=O)C[C@@H](O)C(C)=O,45.2
O=C1OC[C@@H](CO)[C@@H]1C1CC1,53.4
CCC(=O)CCC(=O)[C@@H]1CO1,102.3
C=CCC(=O)/C=C\[C@@H](O)CO,122.2
CC(=O)C/C=C/[C@@H](O)[C@@H]1CO1,166.4